Conformers of CNC[C@@]1(N)[C@@H](OC)CCO[C@]1(C=O)NC (calculated, gas phase, atoms numbered as in the SMILES, hydrogens last, from a machine-learned potential, ±0.4 kJ/mol)

| conformer | shape | relative energy (kJ/mol) |
| --- | --- | --- |
| 1 | C1-N2-C3-C4 -172°; N2-C3-C4-N5 136°; C3-C4-N5-H23 -52°; C4-C6-O7-C8 -157°; O11-C12-C13-O14 172°; C3 on C4 axial; N5 on C4 equatorial; O7 on C6 equatorial; C13 on C12 equatorial; N15 on C12 axial; hydrogen bond N15-H···N5 2.14 Å | 0.00 |
| 2 | C1-N2-C3-C4 -166°; N2-C3-C4-N5 38°; C3-C4-N5-H23 76°; C4-C6-O7-C8 -158°; O11-C12-C13-O14 -162°; C3 on C4 axial; N5 on C4 equatorial; O7 on C6 equatorial; C13 on C12 equatorial; N15 on C12 axial; hydrogen bond N15-H···N5 2.21 Å | 2.31 |
| 3 | C1-N2-C3-C4 -178°; N2-C3-C4-N5 46°; C3-C4-N5-H23 -15°; C4-C6-O7-C8 -162°; O11-C12-C13-O14 -160°; C3 on C4 equatorial; N5 on C4 axial; O7 on C6 axial; C13 on C12 axial; N15 on C12 equatorial; hydrogen bond N2-H···N15 2.26 Å; hydrogen bond N5-H···N2 2.19 Å | 9.82 |
| 4 | C1-N2-C3-C4 -171°; N2-C3-C4-N5 139°; C3-C4-N5-H23 172°; C4-C6-O7-C8 -86°; O11-C12-C13-O14 177°; C3 on C4 axial; N5 on C4 equatorial; O7 on C6 equatorial; C13 on C12 equatorial; N15 on C12 axial | 12.87 |
| 5 | C1-N2-C3-C4 -78°; N2-C3-C4-N5 -18°; C3-C4-N5-H23 -145°; C4-C6-O7-C8 -168°; O11-C12-C13-O14 -17°; C3 on C4 equatorial; N5 on C4 axial; O7 on C6 axial; C13 on C12 axial; N15 on C12 equatorial | 14.71 |